# Calculated proton affinities (isolated molecules, 298.15 K, ±2 kJ/mol)

## OC=C(O)CC(F)F

ion formed: atom, proton affinity (kJ/mol)
OC=C([OH2+])CC(F)F: O, 775
OC(=C[OH2+])CC(F)F: O, 760

## O=[N+]([O-])c1ccc(C(F)(F)F)nn1

O=[N+]([O-])c1ccc(C(F)(F)F)n[nH+]1: N, 821
O=[N+]([O-])c1ccc(C(F)(F)F)[nH+]n1: N, 818